**Geometry of C=C[C@@H](C[C@@H](C=C)NC(C)=O)c1ccccc1, C15H19NO (calculated, gas phase, Å, at the energy minimum)**

Rotational constants (GHz): 0.569, 0.320, 0.305

36
C=C[C@@H](C[C@@H](C=C)NC(C)=O)c1ccccc1
C 1.0749 -3.4984 0.2450
C 0.3516 -2.8634 -0.6762
C -0.3101 -1.5176 -0.5258
C -0.1527 -0.9296 0.8737
C -0.8051 0.4467 1.0226
C -2.2940 0.3742 0.8793
C -2.9782 0.9941 -0.0798
N -0.4767 1.0166 2.3255
C 0.7537 1.5295 2.5809
C 0.9390 2.1473 3.9451
O 1.6592 1.4814 1.7642
C 0.2013 -0.5875 -1.6109
C 1.4661 -0.0043 -1.5188
C 1.9311 0.8341 -2.5239
C 1.1424 1.0981 -3.6400
C -0.1166 0.5196 -3.7425
C -0.5817 -0.3159 -2.7309
H 1.2494 -3.0853 1.2284
H 1.5203 -4.4584 0.0278
H 0.2230 -3.3240 -1.6502
H -1.3783 -1.6614 -0.7191
H -0.5964 -1.6103 1.6052
H 0.9022 -0.8224 1.1243
H -0.3975 1.1136 0.2611
H -2.8156 -0.2540 1.5971
H -2.4739 1.6083 -0.8143
H -4.0513 0.8949 -0.1599
H -1.2113 1.1593 2.9939
H 1.3664 3.1383 3.8177
H 1.6523 1.5457 4.5043
H 0.0134 2.2202 4.5120
H 2.0841 -0.1877 -0.6502
H 2.9088 1.2859 -2.4323
H 1.5054 1.7521 -4.4203
H -0.7380 0.7187 -4.6046
H -1.5672 -0.7586 -2.8083